Calculated conformers of CSc1cc(NO)[nH]c1C(=O)N[C@H]1CCC[C@H]2CCC[C@H]21 (gas phase, atoms numbered as in the SMILES, hydrogens last, ±0.004 eV):

{"conformer": "1", "shape": "C1-S2-C3-C4 91°; C4-C5-N6-O7 128°; C5-N6-O7-H27 131°; N8-C9-C10-O11 -3°; C9-C10-N12-C13 179°; N12 on C13 equatorial; C18 on C17 equatorial; C20 on C21 axial", "delta_e_ev": 0.000}
{"conformer": "2", "shape": "C1-S2-C3-C4 -95°; C4-C5-N6-O7 -6°; C5-N6-O7-H27 -115°; N8-C9-C10-O11 2°; C9-C10-N12-C13 178°; N12 on C13 equatorial; C18 on C17 equatorial; C20 on C21 axial", "delta_e_ev": 0.048}
{"conformer": "3", "shape": "C1-S2-C3-C4 -96°; C4-C5-N6-O7 106°; C5-N6-O7-H27 128°; N8-C9-C10-O11 5°; C9-C10-N12-C13 -179°", "delta_e_ev": 0.151}
{"conformer": "4", "shape": "C1-S2-C3-C4 -91°; C4-C5-N6-O7 105°; C5-N6-O7-H27 128°; N8-C9-C10-O11 3°; C9-C10-N12-C13 -180°", "delta_e_ev": 0.157}
{"conformer": "5", "shape": "C1-S2-C3-C4 93°; C4-C5-N6-O7 2°; C5-N6-O7-H27 -117°; N8-C9-C10-O11 -1°; C9-C10-N12-C13 -178°", "delta_e_ev": 0.213}